Conformers (computed, gas phase, atoms numbered as in the SMILES, hydrogens last, machine-learned potential, ±0.4 kJ/mol)

N[C@]1(CO)CCS[C@H]1/N=C\c1ccccc1NO

conformer	shape	energy above the lowest (kJ/mol)
1	H19-N1-C2-C3 80°; N1-C2-C3-O4 54°; C2-C3-O4-H23 -39°; S7-C8-N9-C10 -91°; N9-C10-C11-C12 111°; hydrogen bond O4-H···N1 2.15 Å; hydrogen bond O18-H···O4 1.80 Å	0.00
2	H19-N1-C2-C3 -163°; N1-C2-C3-O4 57°; C2-C3-O4-H23 -43°; S7-C8-N9-C10 -111°; N9-C10-C11-C12 -117°; hydrogen bond O4-H···N1 2.23 Å	12.10
3	H19-N1-C2-C3 -163°; N1-C2-C3-O4 60°; C2-C3-O4-H23 73°; S7-C8-N9-C10 -118°; N9-C10-C11-C12 -122°	23.87
4	H19-N1-C2-C3 60°; N1-C2-C3-O4 -168°; C2-C3-O4-H23 -54°; S7-C8-N9-C10 -67°; N9-C10-C11-C12 -77°; hydrogen bond O4-H···N9 1.96 Å	24.60

N[C@]1(CO)CCS[C@@H]1/N=C/c1ccccc1NO

conformer	shape	energy above the lowest (kJ/mol)
1	H19-N1-C2-C3 -77°; N1-C2-C3-O4 -55°; C2-C3-O4-H23 42°; S7-C8-N9-C10 112°; N9-C10-C11-C12 -180°; hydrogen bond O4-H···N1 2.20 Å; hydrogen bond N17-H···N9 2.00 Å	0.00
2	H19-N1-C2-C3 72°; N1-C2-C3-O4 50°; C2-C3-O4-H23 47°; S7-C8-N9-C10 -23°; N9-C10-C11-C12 178°; hydrogen bond O4-H···N9 2.14 Å; hydrogen bond N17-H···N9 2.06 Å	3.38
3	H19-N1-C2-C3 -53°; N1-C2-C3-O4 61°; C2-C3-O4-H23 -176°; S7-C8-N9-C10 114°; N9-C10-C11-C12 -172°; hydrogen bond N17-H···N9 1.97 Å	6.33
4	H19-N1-C2-C3 139°; N1-C2-C3-O4 54°; C2-C3-O4-H23 -57°; S7-C8-N9-C10 120°; N9-C10-C11-C12 -178°; hydrogen bond N1-H···N9 2.18 Å; hydrogen bond N17-H···N9 1.97 Å	16.84

N[C@]1(CO)CCS[C@@H]1/N=C\c1ccccc1NO

conformer	shape	energy above the lowest (kJ/mol)
1	H19-N1-C2-C3 57°; N1-C2-C3-O4 65°; C2-C3-O4-H23 -56°; S7-C8-N9-C10 116°; N9-C10-C11-C12 -107°; hydrogen bond O4-H···O18 2.09 Å; hydrogen bond N17-H···N1 2.02 Å	0.00
2	H19-N1-C2-C3 -171°; N1-C2-C3-O4 54°; C2-C3-O4-H23 -40°; S7-C8-N9-C10 114°; N9-C10-C11-C12 123°; hydrogen bond O4-H···N1 2.18 Å	11.79
3	H19-N1-C2-C3 169°; N1-C2-C3-O4 170°; C2-C3-O4-H23 159°; S7-C8-N9-C10 100°; N9-C10-C11-C12 -85°; hydrogen bond N17-H···O4 2.09 Å	15.64
4	H19-N1-C2-C3 -51°; N1-C2-C3-O4 59°; C2-C3-O4-H23 -179°; S7-C8-N9-C10 100°; N9-C10-C11-C12 -57°	17.33

CO[C@@H]1CC[C@@H](C#N)CC1

conformer	shape	energy above the lowest (kJ/mol)
1	C1-O2-C3-C4 -76°; O2 on C3 equatorial; C7 on C6 equatorial	0.00
2	C1-O2-C3-C4 64°; O2 on C3 equatorial; C7 on C6 equatorial	9.48
3	C1-O2-C3-C4 -159°	21.43

CC(=O)C[C@](O)(C#N)Cc1ccc([N+](=O)[O-])cc1

conformer	shape	energy above the lowest (kJ/mol)
1	C1-C2-C4-C5 160°; C2-C4-C5-O6 58°; C4-C5-O6-H24 -53°; C4-C5-C9-C10 56°; C5-C9-C10-C11 81°; hydrogen bond O6-H···O3 1.93 Å	0.00
2	C1-C2-C4-C5 160°; C2-C4-C5-O6 58°; C4-C5-O6-H24 -52°; C4-C5-C9-C10 -55°; C5-C9-C10-C11 -73°; hydrogen bond O6-H···O3 1.92 Å	0.04
3	C1-C2-C4-C5 161°; C2-C4-C5-O6 58°; C4-C5-O6-H24 -54°; C4-C5-C9-C10 179°; C5-C9-C10-C11 -95°; hydrogen bond O6-H···O3 1.94 Å	1.05
4	C1-C2-C4-C5 -162°; C2-C4-C5-O6 -63°; C4-C5-O6-H24 57°; C4-C5-C9-C10 46°; C5-C9-C10-C11 -101°; hydrogen bond O6-H···O3 2.02 Å	3.16